## Bond lengths and angles, computed (gas phase, atoms numbered as in the SMILES, hydrogens last)

### O=[N+]([O-])c1cc2ccc(Cl)cc2o1

bond: length (Å)
- O1=N2: 1.219
- N2-O3: 1.224
- N2-C4: 1.435
- C4:C5: 1.351
- C5:C6: 1.436
- C6:C7: 1.399
- C7:C8: 1.382
- C8:C9: 1.404
- C9-Cl10: 1.728
- C9:C11: 1.384
- C11:C12: 1.385
- C12:O13: 1.364
- O13:C4: 1.352
- C12:C6: 1.398

angle: value (degrees)
- O1-N2-O3: 126.4
- O1-N2-C4: 117.8
- O3-N2-C4: 115.8
- N2-C4-C5: 129.1
- N2-C4-O13: 116.4
- C5-C4-O13: 114.6
- C4-C5-C6: 104.4
- C5-C6-C7: 135.4
- C5-C6-C12: 105.7
- C7-C6-C12: 118.9
- C6-C7-C8: 118.4
- C7-C8-C9: 120.6
- C8-C9-Cl10: 118.5
- C8-C9-C11: 122.7

### C#C[C@H]1N[C@@H]1P(C)C

bond: length (Å)
- C1#C2: 1.206
- C2-C3: 1.440
- C3-N4: 1.476
- N4-C5: 1.474
- C5-P6: 1.834
- P6-C7: 1.837
- P6-C8: 1.835
- C5-C3: 1.488

angle: value (degrees)
- C1-C2-C3: 178.8
- C2-C3-N4: 118.9
- C2-C3-C5: 119.2
- N4-C3-C5: 59.7
- C3-N4-C5: 60.6
- N4-C5-P6: 119.3
- N4-C5-C3: 59.7
- P6-C5-C3: 123.2
- C5-P6-C7: 97.2
- C5-P6-C8: 100.0
- C7-P6-C8: 98.7

### C=CC[C@H]1C[C@H]1/C=C/C(C)C

bond: length (Å)
- C1=C2: 1.332
- C2-C3: 1.498
- C3-C4: 1.510
- C4-C5: 1.497
- C5-C6: 1.512
- C6-C7: 1.474
- C7=C8: 1.335
- C8-C9: 1.499
- C9-C10: 1.527
- C9-C11: 1.528
- C6-C4: 1.516

angle: value (degrees)
- C1-C2-C3: 124.4
- C2-C3-C4: 111.8
- C3-C4-C5: 121.0
- C3-C4-C6: 121.0
- C5-C4-C6: 60.2
- C4-C5-C6: 60.5
- C5-C6-C7: 120.2
- C5-C6-C4: 59.3
- C7-C6-C4: 121.2
- C6-C7-C8: 124.1
- C7-C8-C9: 125.1
- C8-C9-C10: 110.8
- C8-C9-C11: 110.3
- C10-C9-C11: 110.3

### CP(C)[C@H]1CCCC[C@]1(Cc1ccc2cccnc2c1)C(C)(C)C

bond: length (Å)
- C1-P2: 1.841
- P2-C3: 1.845
- P2-C4: 1.893
- C4-C5: 1.544
- C5-C6: 1.522
- C6-C7: 1.521
- C7-C8: 1.524
- C8-C9: 1.545
- C9-C10: 1.566
- C10-C11: 1.514
- C11:C12: 1.421
- C12:C13: 1.370
- C13:C14: 1.414
- C14:C15: 1.413
- C15:C16: 1.368
- C16:C17: 1.415
- C17:N18: 1.313
- N18:C19: 1.366
- C19:C20: 1.414
- C9-C21: 1.591
- C21-C22: 1.535
- C21-C23: 1.537
- C21-C24: 1.536
- C9-C4: 1.577
- C20:C11: 1.378
- C19:C14: 1.416

angle: value (degrees)
- C1-P2-C3: 95.6
- C1-P2-C4: 101.6
- C3-P2-C4: 101.8
- P2-C4-C5: 107.8
- P2-C4-C9: 113.4
- C5-C4-C9: 113.1
- C4-C5-C6: 113.1
- C5-C6-C7: 109.5
- C6-C7-C8: 110.0
- C7-C8-C9: 117.3
- C8-C9-C10: 106.2
- C8-C9-C21: 113.8
- C8-C9-C4: 108.3
- C10-C9-C21: 109.8

### CP(C)[C@H]1CCCC[C@@]1(Cc1ccc2cccnc2c1)C(C)(C)C

bond: length (Å)
- C1-P2: 1.840
- P2-C3: 1.841
- P2-C4: 1.876
- C4-C5: 1.536
- C5-C6: 1.526
- C6-C7: 1.523
- C7-C8: 1.524
- C8-C9: 1.548
- C9-C10: 1.565
- C10-C11: 1.506
- C11:C12: 1.421
- C12:C13: 1.369
- C13:C14: 1.416
- C14:C15: 1.412
- C15:C16: 1.369
- C16:C17: 1.414
- C17:N18: 1.314
- N18:C19: 1.365
- C19:C20: 1.415
- C9-C21: 1.589
- C21-C22: 1.535
- C21-C23: 1.535
- C21-C24: 1.539
- C9-C4: 1.565
- C20:C11: 1.375
- C19:C14: 1.416

angle: value (degrees)
- C1-P2-C3: 97.9
- C1-P2-C4: 98.8
- C3-P2-C4: 105.5
- P2-C4-C5: 114.7
- P2-C4-C9: 117.3
- C5-C4-C9: 115.1
- C4-C5-C6: 112.2
- C5-C6-C7: 111.5
- C6-C7-C8: 109.7
- C7-C8-C9: 116.6
- C8-C9-C10: 106.9
- C8-C9-C21: 112.5
- C8-C9-C4: 105.5
- C10-C9-C21: 106.5

### N#C[C@]1(C(F)(F)F)SC[C@H]2C[C@H](C(=O)Nc3nn[nH]n3)C[C@H]21

bond: length (Å)
- N1#C2: 1.157
- C2-C3: 1.470
- C3-C4: 1.532
- C4-F5: 1.331
- C4-F6: 1.329
- C4-F7: 1.336
- C3-S8: 1.824
- S8-C9: 1.814
- C9-C10: 1.534
- C10-C11: 1.537
- C11-C12: 1.526
- C12-C13: 1.509
- C13=O14: 1.214
- C13-N15: 1.387
- N15-C16: 1.376
- C16:N17: 1.352
- N17:N18: 1.314
- N18:N19: 1.309
- N19:N20: 1.326
- C12-C21: 1.537
- C21-C22: 1.535
- C22-C3: 1.547
- C22-C10: 1.559
- N20:C16: 1.329

angle: value (degrees)
- N1-C2-C3: 176.1
- C2-C3-C4: 107.6
- C2-C3-S8: 109.1
- C2-C3-C22: 108.2
- C4-C3-S8: 111.6
- C4-C3-C22: 115.2
- S8-C3-C22: 105.0
- C3-C4-F5: 111.1
- C3-C4-F6: 112.5
- C3-C4-F7: 110.0
- F5-C4-F6: 107.5
- F5-C4-F7: 107.8
- F6-C4-F7: 107.8
- C3-S8-C9: 88.3